# Isomers of C10H22BN2O2P (calculated, isolated molecules, 298.15 K, machine-learned potential, ±1.1 kJ/mol)

| isomer | relative enthalpy (kJ/mol) |
| --- | --- |
| CC(C)[C@@]1(NN)C[C@@]2(B(O)OP(C)C)C[C@H]21 | 9 |
| CC(C)[C@@]1(NN)C[C@]2(B(O)OP(C)C)C[C@@H]21 | 0 |